**Isomers of C11H9F3N4O3 (computed, gas phase, 298.15 K, ±1.3 kJ/mol)**

isomer,relative enthalpy (kJ/mol)
C[C@@](c1ccc(O)c(/C=N/O)c1)(c1nnno1)C(F)(F)F,0
C[C@@](c1ccc(O)c(/C=N\O)c1)(c1nnno1)C(F)(F)F,21